Heats of reaction, computed (isolated molecules, 298.15 K, ±0.7 kcal/mol)

reaction,type,heat of reaction (kcal/mol),Gibbs energy of reaction (kcal/mol),log10 K
COC(=O)C1COCNC1(Cl)C#N + Cl -> COC(=O)C1COCNC1C#N + ClCl,reverse of the chlorination of a saturated carbon,24.1,23.2,-17.0
C#N + CC1CC(B(O)O)N1 -> N#CC1CC(B(O)O)N1 + C,reverse of the exchange of groups with methane,-8.9,-8.6,6.3